**Geometry, computed (isolated molecules, Å, at the energy minimum)**

N#CCC(=C=O)CN, C5H6N2O

Rotational constants (GHz): 2.385, 1.544, 1.058

14
C5H6N2O
N 0.23 3.15 0.53
H -1.58 -1.84 -0.33
N -1.64 -0.84 -0.49
C -0.39 -0.33 -1.04
O 2.75 -1.54 -0.10
C 1.76 -0.93 -0.02
C 0.64 -0.25 0.06
H -0.58 0.68 -1.41
C 0.30 2.04 0.87
H 1.12 0.51 2.02
H -2.40 -0.69 -1.15
H 0.01 -0.92 -1.87
H -0.60 0.35 1.68
C 0.36 0.63 1.25

N#CCC(=C=O)OC(F)(F)F, C5H2F3NO2

Rotational constants (GHz): 1.389, 0.862, 0.616

13
C5H2F3NO2
F -0.49 -1.86 -1.82
H -0.32 2.24 0.24
C -1.86 0.19 -0.13
O -2.99 0.27 -0.36
C 0.74 1.35 1.81
H 1.13 1.38 -0.25
C 0.49 -1.65 -0.94
F 1.37 -0.83 -1.53
F 1.08 -2.79 -0.67
C -0.56 0.13 0.11
O 0.02 -1.13 0.22
C 0.27 1.34 0.42
N 1.11 1.36 2.90

N#CCC(=C=O)c1ccc([N+](=O)[O-])cc1, C10H6N2O3

Rotational constants (GHz): 1.147, 0.324, 0.262

21
C10H6N2O3
N -2.56 -1.34 -2.88
C -2.20 0.96 -1.68
N 3.39 -1.16 1.21
H -0.71 0.60 2.26
H 0.16 -0.17 -1.88
C 2.07 -0.66 0.84
H -1.44 1.52 -2.23
C -2.63 1.16 0.70
O 3.68 -1.16 2.39
C 0.44 -0.16 -0.84
O -3.39 1.48 1.52
C 1.21 -0.22 1.84
H -3.12 1.53 -1.74
C 1.70 -0.64 -0.49
H 1.53 -0.25 2.87
C -2.41 -0.32 -2.35
C -0.04 0.25 1.49
C -0.44 0.29 0.14
H 2.39 -1.00 -1.24
O 4.13 -1.53 0.30
C -1.76 0.81 -0.24

N#CCC(F)=C=O, C4H2FNO

Rotational constants (GHz): 5.222, 1.570, 1.357

9
C4H2FNO
C 0.25 -0.73 1.67
O -0.07 -1.34 2.61
H -0.79 -1.03 -0.70
C -0.08 -0.20 -0.74
C -0.80 1.01 -1.13
C 0.60 -0.06 0.58
F 1.62 0.82 0.65
H 0.65 -0.44 -1.51
N -1.37 1.97 -1.44

N#CCCC(=C=O)c1ccncc1, C10H8N2O

Rotational constants (GHz): 1.288, 0.537, 0.448

21
C10H8N2O
H 0.65 -1.00 1.87
H -1.48 -1.67 0.68
H -2.36 -0.48 1.62
C -1.72 1.49 0.16
C -1.04 0.35 0.15
C -1.39 -0.70 1.17
C -0.34 -0.80 2.29
H 2.24 -2.10 -2.02
C 0.05 0.19 -0.82
C -0.28 0.43 3.07
C 1.50 1.01 -2.55
H 0.43 -1.90 -0.38
H -0.58 -1.63 2.96
N -0.26 1.42 3.66
C 1.73 -1.15 -1.91
H 1.84 1.82 -3.19
C 0.48 1.23 -1.65
C 0.70 -1.04 -0.97
O -2.33 2.47 0.16
N 2.14 -0.16 -2.70
H 0.03 2.21 -1.59

N#CCCC(N)=C=O, C5H6N2O

Rotational constants (GHz): 2.785, 1.444, 1.171

14
C5H6N2O
H -0.54 -1.72 -0.32
H 0.37 1.92 1.25
N 0.73 0.99 1.38
C -0.18 -0.04 0.96
C 0.25 -0.99 -0.12
C -1.39 -0.10 1.48
H 1.13 -1.54 0.21
H 1.01 -0.94 -2.15
C -0.53 0.45 -1.98
H 1.39 0.49 -1.20
O -2.45 -0.14 1.96
N -1.46 0.99 -2.40
C 0.62 -0.25 -1.41
H 1.04 0.88 2.33